Relaxed molecules, computed positions (Å). Atoms in the order of the SMILES, hydrogens last

COc1ccc(COCC#N)cc1:

Bonds of each atom but hydrogen, with their lengths:
C1: O2 1.415, H14 1.091, H15 1.084, H16 1.091
O2: C1 1.415, C3 1.356
C3: O2 1.356, C4 1.399, C13 1.391
C4: C3 1.399, C5 1.381, H17 1.080
C5: C4 1.381, C6 1.401, H18 1.084
C6: C5 1.401, C7 1.499, C12 1.388
C7: C6 1.499, O8 1.432, H19 1.095, H20 1.086
O8: C7 1.432, C9 1.402
C9: O8 1.402, C10 1.477, H21 1.094, H22 1.086
C10: C9 1.477, N11 1.156
N11: C10 1.156
C12: C6 1.388, C13 1.395, H23 1.083
C13: C3 1.391, C12 1.395, H24 1.079

atom,x (Å),y (Å),z (Å)
C1,0.043,-2.951,2.763
O2,-0.975,-2.507,1.887
C3,-0.614,-1.628,0.919
C4,-1.643,-1.210,0.068
C5,-1.375,-0.319,-0.952
C6,-0.082,0.181,-1.151
C7,0.190,1.177,-2.238
O8,-0.444,2.441,-2.012
C9,-0.092,3.037,-0.793
C10,1.361,3.279,-0.682
N11,2.505,3.424,-0.603
C12,0.926,-0.237,-0.294
C13,0.676,-1.141,0.739
H14,0.473,-2.118,3.321
H15,-0.434,-3.640,3.451
H16,0.834,-3.469,2.218
H17,-2.636,-1.605,0.227
H18,-2.176,0.001,-1.608
H19,1.269,1.324,-2.349
H20,-0.214,0.847,-3.191
H21,-0.393,2.425,0.062
H22,-0.613,3.989,-0.745
H23,1.930,0.148,-0.426
H24,1.486,-1.446,1.384

CC(=O)[SiH3]:

Bonds of each atom but hydrogen, with their lengths:
C1: C2 1.505, H5 1.087, H6 1.091, H7 1.091
C2: C1 1.505, O3 1.217, Si4 1.923
O3: C2 1.217
Si4: C2 1.923, H8 1.472, H9 1.477, H10 1.472

atom,x (Å),y (Å),z (Å)
C1,-1.256,0.491,-0.652
C2,-0.042,0.661,0.221
O3,0.207,1.717,0.773
Si4,1.198,-0.780,0.508
H5,-1.826,1.416,-0.692
H6,-0.946,0.194,-1.655
H7,-1.876,-0.318,-0.263
H8,1.249,-1.046,1.955
H9,0.781,-1.999,-0.214
H10,2.514,-0.336,0.020

CS(=O)(=O)/C=C/C(C=O)C=O:

Bonds of each atom but hydrogen, with their lengths:
C1: S2 1.765, H12 1.087, H13 1.086, H14 1.085
S2: C1 1.765, O3 1.431, O4 1.433, C5 1.759
O3: S2 1.431
O4: S2 1.433
C5: S2 1.759, C6 1.330, H15 1.083
C6: C5 1.330, C7 1.497, H16 1.084
C7: C6 1.497, C8 1.526, C10 1.517, H17 1.097
C8: C7 1.526, O9 1.203, H18 1.102
O9: C8 1.203
C10: C7 1.517, O11 1.204, H19 1.101
O11: C10 1.204

C5=C6 E: S2 and C7 on opposite sides

atom,x (Å),y (Å),z (Å)
C1,1.853,-2.274,1.230
S2,1.715,-0.527,1.439
O3,2.647,0.100,0.553
O4,1.734,-0.244,2.844
C5,0.088,-0.179,0.868
C6,-0.095,0.443,-0.293
C7,-1.438,0.859,-0.806
C8,-1.557,2.379,-0.753
O9,-1.686,3.064,-1.734
C10,-1.699,0.361,-2.215
O11,-0.967,-0.406,-2.786
H12,2.836,-2.542,1.610
H13,1.079,-2.765,1.812
H14,1.772,-2.509,0.174
H15,-0.711,-0.468,1.539
H16,0.769,0.692,-0.899
H17,-2.225,0.461,-0.154
H18,-1.498,2.818,0.256
H19,-2.621,0.736,-2.685

CC(=O)O[C@@H]1NC(=O)[C@@H]1C(F)(F)F:

Bonds of each atom but hydrogen, with their lengths:
C1: C2 1.493, H14 1.087, H15 1.083, H16 1.088
C2: C1 1.493, O3 1.204, O4 1.355
O3: C2 1.204
O4: C2 1.355, C5 1.417
C5: O4 1.417, N6 1.440, C9 1.544, H17 1.086
N6: C5 1.440, C7 1.373, H18 1.006
C7: N6 1.373, O8 1.194, C9 1.549
O8: C7 1.194
C9: C5 1.544, C7 1.549, C10 1.506, H19 1.087
C10: C9 1.506, F11 1.338, F12 1.336, F13 1.333
F11: C10 1.338
F12: C10 1.336
F13: C10 1.333

atom,x (Å),y (Å),z (Å)
C1,1.217,-1.870,-2.118
C2,1.448,-0.864,-1.039
O3,2.489,-0.640,-0.478
O4,0.305,-0.206,-0.730
C5,0.472,0.771,0.283
N6,0.752,0.244,1.594
C7,-0.401,0.701,2.183
O8,-0.824,0.674,3.299
C9,-0.871,1.298,0.833
C10,-2.152,0.740,0.270
F11,-2.293,1.052,-1.023
F12,-3.196,1.256,0.924
F13,-2.226,-0.586,0.380
H14,0.499,-2.608,-1.771
H15,2.155,-2.349,-2.372
H16,0.791,-1.380,-2.991
H17,1.176,1.523,-0.061
H18,1.604,-0.139,1.968
H19,-0.946,2.382,0.850

C=CCCOC(=N)CC(F)(F)F:

Bonds of each atom but hydrogen, with their lengths:
C1: C2 1.331, H13 1.079, H14 1.083
C2: C1 1.331, C3 1.498, H15 1.083
C3: C2 1.498, C4 1.514, H16 1.093, H17 1.091
C4: C3 1.514, O5 1.435, H18 1.089, H19 1.089
O5: C4 1.435, C6 1.340
C6: O5 1.340, N7 1.267, C8 1.507
N7: C6 1.267, H20 1.014
C8: C6 1.507, C9 1.509, H21 1.086, H22 1.087
C9: C8 1.509, F10 1.333, F11 1.339, F12 1.338
F10: C9 1.333
F11: C9 1.339
F12: C9 1.338

atom,x (Å),y (Å),z (Å)
C1,3.103,-0.921,-1.684
C2,1.793,-0.781,-1.492
C3,0.977,0.335,-2.068
C4,0.280,1.155,-1.003
O5,-0.648,0.281,-0.343
C6,-1.279,0.796,0.721
N7,-1.112,1.998,1.085
C8,-2.154,-0.247,1.368
C9,-1.399,-1.080,2.374
F10,-0.364,-1.722,1.832
F11,-2.205,-2.004,2.913
F12,-0.926,-0.333,3.378
H13,3.652,-1.738,-1.241
H14,3.660,-0.221,-2.294
H15,1.264,-1.495,-0.873
H16,0.219,-0.065,-2.746
H17,1.617,1.001,-2.649
H18,-0.269,1.994,-1.428
H19,0.982,1.545,-0.267
H20,-1.662,2.198,1.913
H21,-2.977,0.225,1.897
H22,-2.551,-0.922,0.614

FC[C@@H]1CC[C@@H]1[SiH3]:

Bonds of each atom but hydrogen, with their lengths:
F1: C2 1.393
C2: F1 1.393, C3 1.500, H8 1.090, H9 1.090
C3: C2 1.500, C4 1.543, C6 1.557, H10 1.094
C4: C3 1.543, C5 1.542, H11 1.087, H12 1.088
C5: C4 1.542, C6 1.558, H13 1.090, H14 1.089
C6: C3 1.557, C5 1.558, Si7 1.876, H15 1.092
Si7: C6 1.876, H16 1.476, H17 1.481, H18 1.475

atom,x (Å),y (Å),z (Å)
F1,0.573,-2.148,0.211
C2,-0.767,-1.819,0.019
C3,-0.896,-0.377,-0.374
C4,-0.055,0.164,-1.549
C5,0.075,1.499,-0.788
C6,-0.299,0.746,0.524
Si7,1.209,0.372,1.576
H8,-1.151,-2.478,-0.760
H9,-1.285,-2.026,0.956
H10,-1.957,-0.176,-0.547
H11,-0.515,0.180,-2.534
H12,0.901,-0.352,-1.603
H13,-0.705,2.204,-1.076
H14,1.038,2.005,-0.829
H15,-1.027,1.253,1.160
H16,0.928,-0.632,2.621
H17,1.579,1.642,2.242
H18,2.354,-0.056,0.751